# Proton affinities, computed (gas phase, 298.15 K, ±0.6 kcal/mol)

## CC(=O)Oc1cccc(C(=O)NCO)c1

ion formed: atom, proton affinity (kcal/mol)
CC(=O)Oc1cccc(C(=[OH+])NCO)c1: O, 215.2
CC(=[OH+])Oc1cccc(C(=O)NCO)c1: O, 197.8

## CC(=O)Oc1cccc(C(=O)NCS)c1

CC(=O)Oc1cccc(C(=[OH+])NCS)c1: O, 214.7
CC(=[OH+])Oc1cccc(C(=O)NCS)c1: O, 198.3